Conformers of CN(C)[C@H]1C[C@H]2OCC[C@H]2N1 (calculated, gas phase, atoms numbered as in the SMILES, hydrogens last, ±0.4 kJ/mol):

conformer: shape, ΔE (kJ/mol)
- 1: C1-N2-C4-C5 178°, 0.00
- 2: C1-N2-C4-C5 73°, 4.26
- 3: C1-N2-C4-C5 -69°, 6.50
- 4: C1-N2-C4-C5 -67°, 7.92
- 5: C1-N2-C4-C5 65°, 13.34